Geometry of CC(=O)NCS(=O)(=O)[C@H]1CCCC[C@@]2(Cl)CCC[C@@H]2N1, C13H23ClN2O3S, computed (gas phase, Å, at the energy minimum):

Rotational constants (GHz): 0.411, 0.222, 0.208

43
CC(=O)NCS(=O)(=O)[C@H]1CCCC[C@@]2(Cl)CCC[C@@H]2N1 C13H23ClN2O3S
C 3.57 -0.26 -2.13
C 2.10 -0.54 -2.04
O 1.25 0.34 -2.12
N 1.77 -1.84 -1.85
C 0.42 -2.26 -1.61
S 0.18 -2.89 0.07
O -1.08 -3.58 0.03
O 1.38 -3.59 0.42
C -0.04 -1.48 1.23
C 1.18 -0.58 1.25
C 1.25 0.35 2.46
C 0.10 1.33 2.66
C -0.28 2.16 1.42
C -1.49 1.67 0.65
Cl -2.93 1.73 1.76
C -1.83 2.48 -0.59
C -2.81 1.60 -1.40
C -2.60 0.16 -0.87
C -1.39 0.26 0.06
N -1.29 -0.81 1.03
H 4.15 -1.13 -2.42
H 3.73 0.55 -2.85
H 3.92 0.08 -1.16
H 2.50 -2.51 -1.66
H -0.26 -1.44 -1.79
H 0.14 -3.12 -2.22
H -0.09 -2.06 2.16
H 2.06 -1.23 1.26
H 1.23 0.00 0.34
H 1.35 -0.26 3.37
H 2.18 0.91 2.37
H -0.79 0.80 3.01
H 0.38 2.01 3.46
H -0.47 3.19 1.71
H 0.56 2.19 0.71
H -2.24 3.46 -0.34
H -0.90 2.63 -1.15
H -2.60 1.67 -2.46
H -3.84 1.92 -1.24
H -3.47 -0.17 -0.30
H -2.44 -0.56 -1.67
H -0.50 0.30 -0.57
H -2.07 -1.45 1.01